## Computed bonds broken and formed (isolated molecules, 298.15 K, bond dissociation enthalpies in kcal/mol, machine-learned potential, ±0.5 kcal/mol)

O=C(CCl)OCS + ammonia (N) -> NCOC(=O)CCl + hydrogen sulfide (S)
Broken: C-S in O=C(CCl)OCS 74.8, N-H in ammonia (N) 107.2
Formed: C-N in NCOC(=O)CCl 91.1, S-H in hydrogen sulfide (S) 90.9
ΔH = 182.0 - 182.0 = 0.0 kcal/mol

NCCNC(=O)OCS + chlorine (ClCl) -> NCl + O=C(NCCCl)OCS
Broken: N-C in NCCNC(=O)OCS 87.9, Cl-Cl in chlorine (ClCl) 57.8
Formed: N-Cl in NCl 61.3, C-Cl in O=C(NCCCl)OCS 86.0
ΔH = 145.7 - 147.3 = -1.6 kcal/mol